A relaxed molecule, calculated positions (Å). Atoms in the order of the SMILES, hydrogens last

C=C[C@H](OC/C=C/C=O)SC

23
C=C[C@H](OC/C=C/C=O)SC
C 1.46 -2.64 0.65
C 0.34 -2.03 1.03
C -0.03 -0.63 0.66
O 0.92 -0.13 -0.25
C 0.53 1.09 -0.87
C -0.61 0.88 -1.82
C -1.75 1.57 -1.80
C -2.80 1.32 -2.79
O -3.86 1.92 -2.82
S -0.20 0.40 2.15
C 1.47 0.25 2.81
H 1.67 -3.65 0.97
H 2.19 -2.14 0.03
H -0.38 -2.53 1.67
H -1.03 -0.62 0.23
H 1.41 1.42 -1.42
H 0.27 1.83 -0.12
H -0.47 0.11 -2.58
H -1.94 2.34 -1.05
H -2.58 0.53 -3.52
H 1.54 0.96 3.63
H 1.66 -0.75 3.17
H 2.19 0.51 2.04

Bonds of each atom but hydrogen, with their lengths:
C1: C2 1.33, H12 1.08, H13 1.08
C2: C1 1.33, C3 1.49, H14 1.09
C3: C2 1.49, O4 1.41, S10 1.82, H15 1.09
O4: C3 1.41, C5 1.42
C5: O4 1.42, C6 1.50, H16 1.09, H17 1.09
C6: C5 1.50, C7 1.33, H18 1.09
C7: C6 1.33, C8 1.46, H19 1.09
C8: C7 1.46, O9 1.22, H20 1.10
O9: C8 1.22
S10: C3 1.82, C11 1.80
C11: S10 1.80, H21 1.09, H22 1.08, H23 1.09